Reaction thermochemistry, computed (isolated molecules, 298.15 K, machine-learned potential, ±3 kJ/mol):

reaction	ΔH (kJ/mol)
CC(C)(S)Cc1ccccc1 + chlorine (ClCl) ⇌ CC(C)(S)Cc1ccccc1Cl + hydrogen chloride (Cl)	-122
CC(C)C(C)(C)CC1CC1 + methane (C) ⇌ CC(C)(C)CC1CC1 + propane (CCC)	4
CC(C)C(C)(C)CCN + chlorine (ClCl) ⇌ CC(CCl)C(C)(C)CCN + hydrogen chloride (Cl)	-118
CC(C)C(C)(C)CCO ⇌ C=CC(C)(C)C(C)C + water (O)	28
CC(C)C(C)(C)CS(C)(=O)=O + chlorine (ClCl) ⇌ CC(C)(Cl)C(C)(C)CS(C)(=O)=O + hydrogen chloride (Cl)	-135
CC(C)C(C)(C)C[N+](=O)[O-] + methane (C) ⇌ CC(C)C(C)(C)C + nitromethane (C[N+](=O)[O-])	19
CC(C)CC(C)(C)C(=O)O + methanol (CO) ⇌ COC(=O)C(C)(C)CC(C)C + water (O)	-22
CC(C)CC(C)(C)C(C)(C)C + chlorine (ClCl) ⇌ CC(C)CC(C)(C)C(C)(C)CCl + hydrogen chloride (Cl)	-117
CC(C)CC(C)(C)C(C)C + chlorine (ClCl) ⇌ CC(C)CC(C)(C)C(C)(C)Cl + hydrogen chloride (Cl)	-134
CC(C)CC(C)(C)C(N)=O + chlorine (ClCl) ⇌ CC(C)CC(C)(CCl)C(N)=O + hydrogen chloride (Cl)	-119
CC(C)CC(C)(C)C1CC1 + methane (C) ⇌ ethane (CC) + CCCC(C)(C)C1CC1	9
CC(C)CC(C)(C)C=O + water (O) ⇌ CC(C)CC(C)(C)C(O)O	-19